A relaxed molecule, computed positions (nm). Atoms in no particular order

{"atoms": ["C", "H", "H", "H", "C", "H", "H", "C", "C", "H", "H", "C", "H", "H", "S", "C", "H", "C", "H", "H", "H", "H", "O"],
 "positions": [[-0.1584, -0.0162, -0.041], [0.3386, -0.2555, 0.0282], [-0.094, 0.0404, 0.1545], [-0.1895, 0.033, -0.1336], [-0.2064, 0.2063, 0.0765], [-0.1654, 0.2804, 0.1451], [-0.0341, -0.1542, -0.1598], [0.0247, 0.129, 0.0008], [-0.0334, -0.1013, -0.0647], [-0.3022, 0.1733, 0.1165], [-0.0249, -0.1746, 0.0158], [-0.1114, 0.0895, 0.0584], [-0.2426, -0.0749, -0.0044], [0.0098, 0.1991, -0.0817], [0.2126, -0.0599, 0.061], [0.0843, -0.0021, -0.054], [0.3067, -0.1737, -0.1268], [0.2635, -0.205, -0.032], [-0.2251, 0.2556, -0.0191], [0.1778, -0.2704, -0.0472], [0.0896, 0.1775, 0.0738], [0.1365, 0.0134, -0.1486], [0.1431, -0.1101, 0.1823]]}

Bonds of each atom but hydrogen, with their lengths:
C1: H4 0.1094, C9 0.1531, C12 0.1525, H13 0.1090
C5: H6 0.1090, H10 0.1089, C12 0.1516, H19 0.1092
C8: C12 0.1530, H14 0.1093, C16 0.1541, H21 0.1091
C9: C1 0.1531, H7 0.1088, H11 0.1092, C16 0.1543
C12: C1 0.1525, H3 0.1093, C5 0.1516, C8 0.1530
S15: C16 0.1817, C18 0.1797, O23 0.1485
C16: C8 0.1541, C9 0.1543, S15 0.1817, H22 0.1092
C18: H2 0.1087, S15 0.1797, H17 0.1088, H20 0.1089
O23: S15 0.1485

Double bond: S15=O23

SMILES: C[C@H]1CC[C@H]([S@](C)=O)C1

Atoms in the order of the SMILES: C5, C12, C1, C9, C16, S15, C18, O23, C8